Reaction thermochemistry (computed, gas phase, 298.15 K, from a machine-learned potential, ±1 kcal/mol)

| reaction | type | reaction enthalpy (kcal/mol) | Gibbs energy of reaction (kcal/mol) |
| --- | --- | --- | --- |
| COC(=O)CNC(=O)c1ccc([N+](=O)[O-])c(O)c1 + O ⇌ COC(=O)CNC(=O)c1cccc(O)c1 + O[N+](=O)[O-] | reverse of the nitration of the aromatic ring with nitric acid | 32.1 | 29.9 |
| COC(=O)CNC=O + Cc1cccc(O)c1 ⇌ COC(=O)CNC(=O)c1cccc(O)c1 + C | reverse of the exchange of groups with methane | -9.1 | -5.7 |
| COC(=O)CN + O=C(O)c1cccc(O)c1 ⇌ COC(=O)CNC(=O)c1cccc(O)c1 + O | reverse of the hydrolysis of the C(=O)-N bond | -5.7 | -3.6 |
| COC(=O)CNC(=O)c1cc(O)ccc1Cl + Cl ⇌ COC(=O)CNC(=O)c1cccc(O)c1 + ClCl | reverse of the chlorination of the aromatic ring | 24.9 | 23.8 |
| COC(=O)CNC(=O)c1cc(Cl)cc(OC(C)=O)c1 + Cl ⇌ COC(=O)CNC(=O)c1cccc(OC(C)=O)c1 + ClCl | reverse of the chlorination of the aromatic ring | 28.5 | 27.9 |
| CNC(=O)c1cccc(OC(C)=O)c1 + COC(C)=O ⇌ COC(=O)CNC(=O)c1cccc(OC(C)=O)c1 + C | reverse of the exchange of groups with methane | -4.1 | -0.4 |
| COC(=O)CNC(=O)c1cc(OC(C)=O)ccc1[N+](=O)[O-] + O ⇌ COC(=O)CNC(=O)c1cccc(OC(C)=O)c1 + O[N+](=O)[O-] | reverse of the nitration of the aromatic ring with nitric acid | 24.2 | 22.3 |
| CC(=O)Oc1cccc(C(=O)O)c1 + COC(=O)CN ⇌ COC(=O)CNC(=O)c1cccc(OC(C)=O)c1 + O | reverse of the hydrolysis of the C(=O)-N bond | -5.6 | -3.3 |
| COC(=O)CNC=O + COc1cccc(C)c1 ⇌ COC(=O)CNC(=O)c1cccc(OC)c1 + C | reverse of the exchange of groups with methane | -9.4 | -5.9 |
| COC(=O)CNC(=O)c1cc(OC)ccc1Cl + Cl ⇌ COC(=O)CNC(=O)c1cccc(OC)c1 + ClCl | reverse of the chlorination of the aromatic ring | 26.4 | 25.6 |
| CO + COc1cccc(C(=O)NCC(=O)O)c1 ⇌ COC(=O)CNC(=O)c1cccc(OC)c1 + O | reverse of the hydrolysis of the C(=O)-O bond | -5.2 | -3.9 |
| COC(=O)CN + COc1cccc(C(=O)O)c1 ⇌ COC(=O)CNC(=O)c1cccc(OC)c1 + O | reverse of the hydrolysis of the C(=O)-N bond | -5.6 | -3.5 |
| CS(=O)(=O)c1cccc(C(=O)NCC(=O)OCCl)c1 + Cl ⇌ COC(=O)CNC(=O)c1cccc(S(C)(=O)=O)c1 + ClCl | reverse of the chlorination of a saturated carbon | 27.7 | 26.6 |
| COC(=O)CNC(=O)c1cc(S(C)(=O)=O)ccc1[N+](=O)[O-] + O ⇌ COC(=O)CNC(=O)c1cccc(S(C)(=O)=O)c1 + O[N+](=O)[O-] | reverse of the nitration of the aromatic ring with nitric acid | 22.7 | 20.8 |
| COC(=O)CN + CS(=O)(=O)c1cccc(C(=O)O)c1 ⇌ COC(=O)CNC(=O)c1cccc(S(C)(=O)=O)c1 + O | reverse of the hydrolysis of the C(=O)-N bond | -5.7 | -3.4 |
| COC(=O)CNC(=O)c1ccc([N+](=O)[O-])c(S(C)(=O)=O)c1 + O ⇌ COC(=O)CNC(=O)c1cccc(S(C)(=O)=O)c1 + O[N+](=O)[O-] | reverse of the nitration of the aromatic ring with nitric acid | 21.9 | 20.2 |